Bonds broken and formed, computed (isolated molecules, 298.15 K, bond dissociation enthalpies in kcal/mol, from a machine-learned potential, ±0.4 kcal/mol)

C=CBCN + methane, C -> propene, C=CC + BCN; broken C-B in C=CBCN 116.1, C-H in methane, C 104.7; formed C-C in propene, C=CC 101.1, B-H in BCN 104.3; ΔH 220.8 - 205.4 = 15.4 kcal/mol